## Conformers, computed (gas phase, atoms numbered as in the SMILES, hydrogens last, machine-learned potential, ±0.004 eV)

### CC(=O)Nc1cccnc1-c1ccc(C#N)cc1

conformer: shape, energy above the lowest (eV)
1: C1-C2-N4-C5 -179°; C2-N4-C5-C6 -13°; N9-C10-C11-C12 131°, 0.000
2: C1-C2-N4-C5 178°; C2-N4-C5-C6 12°; N9-C10-C11-C12 46°, 0.002
3: C1-C2-N4-C5 -172°; C2-N4-C5-C6 119°; N9-C10-C11-C12 132°, 0.134
4: C1-C2-N4-C5 11°; C2-N4-C5-C6 -58°; N9-C10-C11-C12 -39°, 0.141
5: C1-C2-N4-C5 2°; C2-N4-C5-C6 -120°; N9-C10-C11-C12 37°, 0.147

### NCc1ccc(C(N)=O)nc1

1: H12-N1-C2-C3 175°; N1-C2-C3-C4 -47°; C5-C6-C7-N8 180°; C6-C7-N8-H18 -180°, 0.000
2: H12-N1-C2-C3 -58°; N1-C2-C3-C4 -81°; C5-C6-C7-N8 -179°; C6-C7-N8-H18 -1°, 0.020

### CC(=O)N[SiH2]OCCl

1: C1-C2-N4-Si5 -179°; C2-N4-Si5-O6 -66°; N4-Si5-O6-C7 99°; Si5-O6-C7-Cl8 85°, 0.000
2: C1-C2-N4-Si5 -178°; C2-N4-Si5-O6 -179°; N4-Si5-O6-C7 -75°; Si5-O6-C7-Cl8 82°, 0.031
3: C1-C2-N4-Si5 177°; C2-N4-Si5-O6 -179°; N4-Si5-O6-C7 -154°; Si5-O6-C7-Cl8 -65°, 0.088

### CS(=O)(=O)c1cccc(OCC=O)c1

1: C1-S2-C5-C6 89°; C8-C9-O10-C11 177°; C9-O10-C11-C12 75°; O10-C11-C12-O13 -3°, 0.000
2: C1-S2-C5-C6 -86°; C8-C9-O10-C11 -178°; C9-O10-C11-C12 178°; O10-C11-C12-O13 177°, 0.005
3: C1-S2-C5-C6 92°; C8-C9-O10-C11 -177°; C9-O10-C11-C12 71°; O10-C11-C12-O13 -165°, 0.012
4: C1-S2-C5-C6 82°; C8-C9-O10-C11 174°; C9-O10-C11-C12 -73°; O10-C11-C12-O13 0°, 0.045

### NCc1cc2ccc([N+](=O)[O-])cc2o1

1: H15-N1-C2-C3 60°; N1-C2-C3-C4 113°; C7-C8-N9-O10 1°, 0.000
2: H15-N1-C2-C3 169°; N1-C2-C3-C4 -13°; C7-C8-N9-O10 179°, 0.015
3: H15-N1-C2-C3 178°; N1-C2-C3-C4 118°; C7-C8-N9-O10 179°, 0.047

### C=CCC1=CCC[C@@H]1CC=C

1: C1-C2-C3-C4 116°; C2-C3-C4-C5 -11°; C7-C8-C9-C10 63°; C8-C9-C10-C11 -119°, 0.000
2: C1-C2-C3-C4 119°; C2-C3-C4-C5 -12°; C7-C8-C9-C10 -57°; C8-C9-C10-C11 117°, 0.002
3: C1-C2-C3-C4 -119°; C2-C3-C4-C5 5°; C7-C8-C9-C10 62°; C8-C9-C10-C11 -118°, 0.006
4: C1-C2-C3-C4 -118°; C2-C3-C4-C5 -125°; C7-C8-C9-C10 -61°; C8-C9-C10-C11 -122°, 0.009
5: C1-C2-C3-C4 119°; C2-C3-C4-C5 -117°; C7-C8-C9-C10 62°; C8-C9-C10-C11 -118°, 0.015